Enthalpies of isomers (computed, gas phase, 298.15 K)

C10H15N5O4 (±0.3 kcal/mol):

{"isomer": "CO[C@@]1([N+](=O)[O-])CNCC[C@@H]1C(=O)Cn1ccnn1", "delta_h_relative_to_the_lowest_isomer_listed_kcal_per_mol": 0.0}
{"isomer": "CO[C@@]1([N+](=O)[O-])CNCC[C@H]1C(=O)Cn1ccnn1", "delta_h_relative_to_the_lowest_isomer_listed_kcal_per_mol": 1.3}

C11H19BrN4S (±0.3 kcal/mol):

{"isomer": "CN(C)[C@@H]1CCC[C@H](NCc2nsnc2Br)C1", "delta_h_relative_to_the_lowest_isomer_listed_kcal_per_mol": 0.0}
{"isomer": "CN(C)[C@@H]1CCC[C@@H](NCc2nsnc2Br)C1", "delta_h_relative_to_the_lowest_isomer_listed_kcal_per_mol": 1.3}

C5H10ClN5OS (±0.2 kcal/mol):

{"isomer": "CN[C@@H](c1nnc(NO)[nH]1)[C@@H](S)Cl", "delta_h_relative_to_the_lowest_isomer_listed_kcal_per_mol": 0.0}
{"isomer": "CN[C@@H](c1nnc(NO)[nH]1)[C@H](S)Cl", "delta_h_relative_to_the_lowest_isomer_listed_kcal_per_mol": 0.3}

C10H16N4O3S (±0.3 kcal/mol):

{"isomer": "O=S(=O)(N[C@@H]1CC[C@@H]2OCC[C@@H]2C1)c1nc[nH]n1", "delta_h_relative_to_the_lowest_isomer_listed_kcal_per_mol": 0.0}
{"isomer": "O=S(=O)(N[C@@H]1CC[C@H]2OCC[C@H]2C1)c1nc[nH]n1", "delta_h_relative_to_the_lowest_isomer_listed_kcal_per_mol": 0.8}
{"isomer": "O=S(=O)(N[C@@H]1CC[C@H]2OCC[C@@H]2C1)c1nc[nH]n1", "delta_h_relative_to_the_lowest_isomer_listed_kcal_per_mol": 1.5}
{"isomer": "O=S(=O)(N[C@@H]1CC[C@@H]2OCC[C@H]2C1)c1nc[nH]n1", "delta_h_relative_to_the_lowest_isomer_listed_kcal_per_mol": 2.5}

C8H16O (±0.4 kcal/mol):

{"isomer": "C[C@@H](CC=O)C(C)(C)C", "delta_h_relative_to_the_lowest_isomer_listed_kcal_per_mol": 0.0}
{"isomer": "CC(C)C[C@@H](C)CC=O", "delta_h_relative_to_the_lowest_isomer_listed_kcal_per_mol": 0.3}
{"isomer": "C=C(C)[C@@H](CO)CCC", "delta_h_relative_to_the_lowest_isomer_listed_kcal_per_mol": 11.1}
{"isomer": "C=C(C)C[C@@H](CC)CO", "delta_h_relative_to_the_lowest_isomer_listed_kcal_per_mol": 11.5}
{"isomer": "C=CCC[C@@H](CC)CO", "delta_h_relative_to_the_lowest_isomer_listed_kcal_per_mol": 16.5}
{"isomer": "C[C@@H](CO)CC1CCC1", "delta_h_relative_to_the_lowest_isomer_listed_kcal_per_mol": 19.0}
{"isomer": "CCCOCC1CCC1", "delta_h_relative_to_the_lowest_isomer_listed_kcal_per_mol": 26.5}
{"isomer": "CC(C)COCC1CC1", "delta_h_relative_to_the_lowest_isomer_listed_kcal_per_mol": 27.2}

C13H12N2O3S (±0.8 kcal/mol):

{"isomer": "CSc1c(C)cc(C(=O)O)c2ncnc(C(C)=O)c12", "delta_h_relative_to_the_lowest_isomer_listed_kcal_per_mol": 0.0}
{"isomer": "NC(=O)c1cccc(NS(=O)(=O)c2ccccc2)c1", "delta_h_relative_to_the_lowest_isomer_listed_kcal_per_mol": 6.4}
{"isomer": "CS(=O)(=O)c1ccccc1/N=C(\\O)c1ccccn1", "delta_h_relative_to_the_lowest_isomer_listed_kcal_per_mol": 21.3}
{"isomer": "O=S(=O)(Nc1ccccc1)c1cccc(/C=N/O)c1", "delta_h_relative_to_the_lowest_isomer_listed_kcal_per_mol": 56.3}